Conformers of Cc1cncc2nn(B(O)O)c(S[C@@H](O)S(C)(=O)=O)c12 (calculated, gas phase, atoms numbered as in the SMILES, hydrogens last, machine-learned potential, ±0.4 kJ/mol)

conformer: shape, ΔE (kJ/mol)
- 1: N7-N8-B9-O10 -6°; N8-B9-O10-H26 1°; N8-B9-O11-H27 -5°; N8-C12-S13-C14 95°; C12-S13-C14-O15 99°; hydrogen bond O10-H···N7 2.09 Å; hydrogen bond O11-H···O18 2.06 Å, 0.00
- 2: N7-N8-B9-O10 -10°; N8-B9-O10-H26 2°; N8-B9-O11-H27 180°; N8-C12-S13-C14 83°; C12-S13-C14-O15 60°; hydrogen bond O10-H···N7 2.15 Å, 8.62
- 3: N7-N8-B9-O10 1°; N8-B9-O10-H26 0°; N8-B9-O11-H27 6°; N8-C12-S13-C14 -92°; C12-S13-C14-O15 75°; hydrogen bond O10-H···N7 2.12 Å; hydrogen bond O15-H···O19 2.27 Å, 10.91
- 4: N7-N8-B9-O10 29°; N8-B9-O10-H26 -176°; N8-B9-O11-H27 -171°; N8-C12-S13-C14 97°; C12-S13-C14-O15 149°; hydrogen bond O15-H···O19 2.29 Å, 31.09
- 5: N7-N8-B9-O10 150°; N8-B9-O10-H26 -177°; N8-B9-O11-H27 179°; N8-C12-S13-C14 -92°; C12-S13-C14-O15 -38°, 36.38